# Conformers, computed (gas phase, atoms numbered as in the SMILES, hydrogens last, ±0.4 kJ/mol)

## CN(C)c1cn(/C=N\O)c(Br)n1

conformer: shape, ΔE (kJ/mol)
1: C1-N2-C4-C5 -10°; C5-N6-C7-N8 -5°; C7-N8-O9-H21 -179°, 0.0
2: C1-N2-C4-C5 11°; C5-N6-C7-N8 -119°; C7-N8-O9-H21 -179°, 17.8

## CN(C)c1cn(/C=N/c2ccncn2)cn1

1: C1-N2-C4-C5 11°; C5-N6-C7-N8 2°; C7-N8-C9-C10 -165°, 0.0
2: C1-N2-C4-C5 -10°; C5-N6-C7-N8 -179°; C7-N8-C9-C10 -161°, 5.6
3: C1-N2-C4-C5 146°; C5-N6-C7-N8 -177°; C7-N8-C9-C10 -163°, 5.7

## CN(C)c1cn(/C=N\c2ccncn2)cn1

1: C1-N2-C4-C5 -146°; C5-N6-C7-N8 1°; C7-N8-C9-C10 -109°, 0.0
2: C1-N2-C4-C5 10°; C5-N6-C7-N8 3°; C7-N8-C9-C10 103°, 0.1
3: C1-N2-C4-C5 11°; C5-N6-C7-N8 4°; C7-N8-C9-C10 -110°, 0.3
4: C1-N2-C4-C5 -146°; C5-N6-C7-N8 172°; C7-N8-C9-C10 115°, 6.5
5: C1-N2-C4-C5 11°; C5-N6-C7-N8 -179°; C7-N8-C9-C10 109°, 6.6